**Heats of reaction, computed (gas phase, 298.15 K, ±3 kJ/mol)**

reaction: type, ΔH (kJ/mol)
CSC(C)CCCO = CSC(C)CCC=O + [H][H] (hydrogen): loss of hydrogen from the alcohol, 67
CSC(C)CCCl + C (methane) = CCCCl + CCSC: exchange of groups with methane, 20
CSC(C)CCF + ClCl (chlorine) = CSC(C)C(Cl)CF + Cl (hydrogen chloride): chlorination of a saturated carbon, -120
CSC(C)CCN(C)C + C (methane) = CC (ethane) + CSCCCN(C)C: exchange of groups with methane, 18
CSC(C)CCOC(C)=O + C (methane) = CC (ethane) + CSC(C)CCOC=O: exchange of groups with methane, 40
CSC(C)CCS(C)(=O)=O + ClCl (chlorine) = CC(CCS(C)(=O)=O)SCCl + Cl (hydrogen chloride): chlorination of a saturated carbon, -116
CSC(C)CC[N+](=O)[O-] + C (methane) = CCC[N+](=O)[O-] + CCSC: exchange of groups with methane, 19
CSCCC(C)C(C)C + C (methane) = CC (ethane) + CCC(C)CCSC: exchange of groups with methane, 13